**Computed isomers of C2H9NO2Si2 (gas phase, 298.15 K, from a machine-learned potential, ±0.014 eV)**

| isomer | relative enthalpy (eV) |
| --- | --- |
| NC(=O)CO[SiH2][SiH3] | 0.000 |
| NC(=O)[SiH2]OC[SiH3] | 0.135 |